**Acidities, computed (gas phase, 298.15 K, ±1.8 kJ/mol)**

[N-]=[N+]=NC=CO

ion formed          atom  deprotonation enthalpy (kJ/mol)
[N-]=[N+]=NC=C[O-]  O     1449

CC(O)CCC=O

ion formed      atom  deprotonation enthalpy (kJ/mol)
CC(O)C[CH-]C=O  C     1470

C=C=CCC(C)=O

ion formed         atom  deprotonation enthalpy (kJ/mol)
C=C=C[CH-]C(C)=O   C     1475
C=C=CCC([CH2-])=O  C     1519

Nc1ccc(Cl)nc1

ion formed         atom  deprotonation enthalpy (kJ/mol)
[NH-]c1ccc(Cl)nc1  N     1487

NC(=O)CO

ion formed    atom  deprotonation enthalpy (kJ/mol)
[NH-]C(=O)CO  N     1471
NC(=O)C[O-]   O     1511
NC(=O)[CH-]O  C     1569

OC=CF

ion formed  atom  deprotonation enthalpy (kJ/mol)
[O-]C=CF    O     1485

CCOc1nnsc1S

ion formed      atom  deprotonation enthalpy (kJ/mol)
CCOc1nnsc1[S-]  S     1361

C#Cc1ccncc1N

ion formed        atom  deprotonation enthalpy (kJ/mol)
C#Cc1ccncc1[NH-]  N     1485
[C-]#Cc1ccncc1N   C     1513